**Enthalpies of homolysis of CN(C)c1nc(-c2ccccc2)c[nH]1 (computed, isolated molecules, 298.15 K, from a machine-learned potential, ±0.6 kcal/mol)**

bond: radicals formed | enthalpy of homolysis (kcal/mol)
C-N: [CH3] (methyl radical) + C[N]c1nc(-c2ccccc2)c[nH]1 | 64.6
C-N: C[N]C + [c]1nc(-c2ccccc2)c[nH]1 | 102.5
C-C: CN(C)c1n[c]c[nH]1 + [c]1ccccc1 (phenyl radical) | 125.2
C-H: [CH2]N(C)c1nc(-c2ccccc2)c[nH]1 + [H] (hydrogen atom) | 91.0
C-H: CN(C)c1nc(-c2[c]cccc2)c[nH]1 + [H] (hydrogen atom) | 112.0
C-H: CN(C)c1nc(-c2c[c]ccc2)c[nH]1 + [H] (hydrogen atom) | 112.3
C-H: CN(C)c1nc(-c2cc[c]cc2)c[nH]1 + [H] (hydrogen atom) | 112.8
C-H: CN(C)c1nc(-c2ccccc2)[c][nH]1 + [H] (hydrogen atom) | 114.2
N-H: CN(C)C1=NC(c2ccccc2)=C[N]1 + [H] (hydrogen atom) | 73.8